## Conformers, computed (gas phase, atoms numbered as in the SMILES, hydrogens last, ±0.004 eV)

### CP(C)[C@@](N)(O)CC#N

| conformer | shape | energy above the lowest (eV) |
| --- | --- | --- |
| 1 | C1-P2-C4-N5 -73°; P2-C4-N5-H16 -46°; P2-C4-O6-H18 -84°; P2-C4-C7-C8 167° | 0.000 |
| 2 | C1-P2-C4-N5 180°; P2-C4-N5-H16 59°; P2-C4-O6-H18 -172°; P2-C4-C7-C8 -177° | 0.005 |
| 3 | C1-P2-C4-N5 163°; P2-C4-N5-H16 49°; P2-C4-O6-H18 -48°; P2-C4-C7-C8 64° | 0.050 |
| 4 | C1-P2-C4-N5 -64°; P2-C4-N5-H16 -179°; P2-C4-O6-H18 -75°; P2-C4-C7-C8 69° | 0.071 |
| 5 | C1-P2-C4-N5 42°; P2-C4-N5-H16 -175°; P2-C4-O6-H18 -85°; P2-C4-C7-C8 175° | 0.090 |

### C[C@@H](O)N(C)c1nnn(CCOc2cnc3cccnc3c2)n1

| conformer | shape | energy above the lowest (eV) |
| --- | --- | --- |
| 1 | C1-C2-O3-H28 -164°; C1-C2-N4-C5 -71°; C2-N4-C6-N7 -36°; N8-N9-C10-C11 100°; N9-C10-C11-O12 -81°; hydrogen bond O3-H···N20 1.89 Å | 0.000 |
| 2 | C1-C2-O3-H28 -118°; C1-C2-N4-C5 -53°; C2-N4-C6-N7 167°; N8-N9-C10-C11 -79°; N9-C10-C11-O12 -135°; hydrogen bond O3-H···N20 1.92 Å | 0.147 |
| 3 | C1-C2-O3-H28 -166°; C1-C2-N4-C5 -39°; C2-N4-C6-N7 -1°; N8-N9-C10-C11 -97°; N9-C10-C11-O12 66°; hydrogen bond O3-H···N7 2.28 Å | 0.171 |
| 4 | C1-C2-O3-H28 63°; C1-C2-N4-C5 81°; C2-N4-C6-N7 -15°; N8-N9-C10-C11 121°; N9-C10-C11-O12 -64°; hydrogen bond O3-H···N7 2.06 Å | 0.261 |
| 5 | C1-C2-O3-H28 -176°; C1-C2-N4-C5 -56°; C2-N4-C6-N7 22°; N8-N9-C10-C11 111°; N9-C10-C11-O12 -178° | 0.344 |

### CN(C)[C@@H](Br)C[C@@H]1CO1

| conformer | shape | energy above the lowest (eV) |
| --- | --- | --- |
| 1 | C1-N2-C4-Br5 -65°; N2-C4-C6-C7 60°; C4-C6-C7-C8 140° | 0.000 |
| 2 | C1-N2-C4-Br5 -66°; N2-C4-C6-C7 59°; C4-C6-C7-C8 -108° | 0.045 |
| 3 | C1-N2-C4-Br5 67°; N2-C4-C6-C7 -70°; C4-C6-C7-C8 166° | 0.072 |
| 4 | C1-N2-C4-Br5 -67°; N2-C4-C6-C7 168°; C4-C6-C7-C8 167° | 0.118 |
| 5 | C1-N2-C4-Br5 -72°; N2-C4-C6-C7 -86°; C4-C6-C7-C8 -103° | 0.135 |

### CN(C)[C@@H](Br)C[C@H]1CO1

| conformer | shape | energy above the lowest (eV) |
| --- | --- | --- |
| 1 | C1-N2-C4-Br5 -68°; N2-C4-C6-C7 166°; C4-C6-C7-C8 -137° | 0.000 |
| 2 | C1-N2-C4-Br5 -68°; N2-C4-C6-C7 56°; C4-C6-C7-C8 -159° | 0.011 |
| 3 | C1-N2-C4-Br5 65°; N2-C4-C6-C7 167°; C4-C6-C7-C8 104° | 0.033 |
| 4 | C1-N2-C4-Br5 -67°; N2-C4-C6-C7 57°; C4-C6-C7-C8 89° | 0.033 |
| 5 | C1-N2-C4-Br5 -64°; N2-C4-C6-C7 -69°; C4-C6-C7-C8 113° | 0.138 |

### FC(F)[C@@]1(F)c2nncnc2CC[C@@H]1/N=C/[C@@H]1CCCSC1

| conformer | shape | energy above the lowest (eV) |
| --- | --- | --- |
| 1 | F1-C2-C4-F5 177°; C13-C14-N15-C16 120°; N15-C16-C17-C18 8°; C16 on C17 equatorial | 0.000 |
| 2 | F1-C2-C4-F5 176°; C13-C14-N15-C16 120°; N15-C16-C17-C18 123°; C16 on C17 equatorial | 0.005 |
| 3 | F1-C2-C4-F5 -55°; C13-C14-N15-C16 100°; N15-C16-C17-C18 113°; C16 on C17 equatorial | 0.133 |
| 4 | F1-C2-C4-F5 -51°; C13-C14-N15-C16 -16°; N15-C16-C17-C18 -125°; C16 on C17 equatorial | 0.171 |
| 5 | F1-C2-C4-F5 179°; C13-C14-N15-C16 119°; N15-C16-C17-C18 6° | 0.216 |

### FC(F)[C@@]1(F)c2nncnc2CC[C@@H]1/N=C\[C@@H]1CCCSC1

| conformer | shape | energy above the lowest (eV) |
| --- | --- | --- |
| 1 | F1-C2-C4-F5 -179°; C13-C14-N15-C16 128°; N15-C16-C17-C18 -99°; C16 on C17 equatorial | 0.000 |
| 2 | F1-C2-C4-F5 -55°; C13-C14-N15-C16 87°; N15-C16-C17-C18 -136°; C16 on C17 equatorial | 0.096 |
| 3 | F1-C2-C4-F5 66°; C13-C14-N15-C16 147°; N15-C16-C17-C18 -106° | 0.116 |
| 4 | F1-C2-C4-F5 66°; C13-C14-N15-C16 148°; N15-C16-C17-C18 -111° | 0.139 |
| 5 | F1-C2-C4-F5 67°; C13-C14-N15-C16 126°; N15-C16-C17-C18 -151° | 0.149 |